## Geometry and vibrations of CC[C@H]1CCCC[C@@H]1Cl, C8H15Cl (computed, isolated molecules, Å, at the energy minimum)

Vibrational wavenumbers, cm⁻¹: 76, 95, 163, 199, 226, 267, 323, 327, 374, 410, 448, 469, 530, 748, 773, 810, 857, 876, 900, 941, 956, 999, 1030, 1058, 1074, 1093, 1113, 1130, 1171, 1180, 1238, 1242, 1264, 1298, 1315, 1319, 1343, 1369, 1376, 1379, 1386, 1392, 1406, 1419, 1489, 1492, 1496, 1498, 1507, 1510, 1518, 3002, 3011, 3022, 3023, 3028, 3038, 3039, 3062, 3080, 3084, 3087, 3092, 3100, 3110, 3122
Zero-point energy: 572.8 kJ/mol
Entropy at 298.15 K (vibrations below 60 cm^-1 counted as 60): 399.9 J/(mol K)
Rotational constants (GHz): 1.375, 1.305, 0.710

24
C8H15Cl
C -1.13 2.39 1.40
C -1.40 0.92 1.09
C -0.51 0.34 -0.00
C 0.97 0.41 0.38
C 1.89 -0.21 -0.67
C 1.49 -1.66 -0.93
C 0.03 -1.74 -1.36
C -0.87 -1.11 -0.31
Cl -2.57 -1.24 -0.89
H -1.87 2.78 2.10
H -1.18 2.99 0.49
H -0.14 2.54 1.85
H -1.27 0.33 2.00
H -2.44 0.81 0.79
H -0.66 0.92 -0.93
H 1.25 1.45 0.55
H 1.11 -0.11 1.34
H 2.93 -0.15 -0.34
H 1.81 0.36 -1.60
H 2.13 -2.10 -1.70
H 1.64 -2.25 -0.02
H -0.11 -1.20 -2.30
H -0.27 -2.77 -1.53
H -0.84 -1.69 0.61